Computed conformers of CC(C)(CCCO)c1nccnn1 (isolated molecules, atoms numbered as in the SMILES, hydrogens last, ±0.1 kcal/mol)

conformer: shape | energy above the lowest (kcal/mol)
1: C1-C2-C4-C5 -53°; C2-C4-C5-C6 -68°; C4-C5-C6-O7 -60°; C5-C6-O7-H26 66°; C1-C2-C8-N9 161°; hydrogen bond O7-H···N9 2.08 Å | 0.00
2: C1-C2-C4-C5 -63°; C2-C4-C5-C6 -177°; C4-C5-C6-O7 -64°; C5-C6-O7-H26 179°; C1-C2-C8-N9 178° | 1.08
3: C1-C2-C4-C5 -63°; C2-C4-C5-C6 -178°; C4-C5-C6-O7 -61°; C5-C6-O7-H26 -66°; C1-C2-C8-N9 177° | 1.23
4: C1-C2-C4-C5 -177°; C2-C4-C5-C6 175°; C4-C5-C6-O7 -178°; C5-C6-O7-H26 -62°; C1-C2-C8-N9 65° | 1.31
5: C1-C2-C4-C5 -179°; C2-C4-C5-C6 176°; C4-C5-C6-O7 63°; C5-C6-O7-H26 -179°; C1-C2-C8-N9 -103° | 1.32